**Reaction enthalpies from bond strengths, computed (isolated molecules, 298.15 K, bond dissociation enthalpies in kcal/mol, machine-learned potential, ±0.4 kcal/mol)**

CCCC(C)O + C (methane) → CCCC(C)(C)O + [H][H] (hydrogen)
Broken: C-H in CCCC(C)O 94.2, C-H in C (methane) 104.7
Formed: C-C in CCCC(C)(C)O 85.8, H-H in [H][H] (hydrogen) 104.1
ΔH = 198.9 - 189.9 = 9.0 kcal/mol